Electron affinities of radicals (calculated, gas phase, 298.15 K, from a machine-learned potential, ±0.6 kcal/mol)

radical: anion | electron affinity (kcal/mol)
O=[N+]([O-])c1ccc2ccc3c(c2c1)C[N]CC3: O=[N+]([O-])c1ccc2ccc3c(c2c1)C[N-]CC3 | 32.3